## Enthalpies of isomers, calculated (isolated molecules, 298.15 K, ±0.2 kcal/mol)

### C11H13NO2

isomer: enthalpy above the lowest of these (kcal/mol)
C=C[C@@H](N)O/C=C\Oc1ccccc1: 0.0
C=C[C@@H](N)O/C=C/Oc1ccccc1: 1.1

### C8H13ClO2

CC(=O)C[C@@H](Cl)CC[C@H]1CO1: 0.0
CC(=O)C[C@@H](Cl)CC[C@@H]1CO1: 1.1

### C10H14N4O2S

O=[N+]([O-])[C@@H]1CCC[C@@H](CSc2cncnn2)C1: 0.8
O=[N+]([O-])[C@@H]1CCC[C@H](CSc2cncnn2)C1: 0.0